# Heats of reaction (computed, gas phase, 298.15 K, machine-learned potential, ±0.8 kcal/mol)

reaction: type, reaction enthalpy (kcal/mol), Gibbs energy of reaction (kcal/mol), log10 K
CC(C)(C)c1ncc(Cc2ccccc2)cn1 + chlorine (ClCl) → CC(C)(C)c1ncc(Cc2cccc(Cl)c2)cn1 + hydrogen chloride (Cl): chlorination of the aromatic ring, -29.3, -28.5, 20.9
CC(C)(C)c1ncc(Cc2ccccc2)cn1 + methane (C) → isobutane (CC(C)C) + Cc1ncc(Cc2ccccc2)cn1: exchange of groups with methane, 4.2, 1.2, -0.9
CC(C)(C)c1ncc(Cc2ccccc2)cn1 + methane (C) → ethane (CC) + CC(C)c1ncc(Cc2ccccc2)cn1: exchange of groups with methane, 4.5, 2.9, -2.1
CC(C)(C)c1ncc(Cc2ccccc2)cn1 + nitric acid (O[N+](=O)[O-]) → CC(C)(C)c1ncc(Cc2ccc([N+](=O)[O-])cc2)cn1 + water (O): nitration of the aromatic ring with nitric acid, -30.2, -28.6, 20.9
OCCCc1cccc(Br)c1 → O=CCCc1cccc(Br)c1 + hydrogen ([H][H]): loss of hydrogen from the alcohol, 17.3, 8.7, -6.4
OCCCc1cccc(Br)c1 + methane (C) → CCCc1cccc(Br)c1 + methanol (CO): exchange of groups with methane, 6.3, 3.8, -2.8
OCCCc1cccc(Br)c1 + chlorine (ClCl) → OCCCc1ccc(Cl)c(Br)c1 + hydrogen chloride (Cl): chlorination of the aromatic ring, -27.3, -26.6, 19.5
OCCCc1cccc(Br)c1 + chlorine (ClCl) → OCC(Cl)Cc1cccc(Br)c1 + hydrogen chloride (Cl): chlorination of a saturated carbon, -32.0, -31.0, 22.7